# Reaction energies (calculated, gas phase, 298.15 K, ±0.03 eV)

reaction,heat of reaction (eV),Gibbs energy of reaction (eV)
O=C(NC(S)Br)c1ccccc1 + O (water) = NC(S)Br + O=C(O)c1ccccc1 (benzoic acid),0.022,-0.051
O=C(NC(S)Br)c1ccccc1 + Cl (hydrogen chloride) = O=C(NC(S)Cl)c1ccccc1 + Br (hydrogen bromide),0.094,0.085
O=C(NC(S)Br)c1ccccc1 + C (methane) = Cc1ccccc1 (toluene) + O=CNC(S)Br,0.413,0.269
O=C(NC(S)Br)c1ccccc1 + ClCl (chlorine) = O=C(NC(S)(Cl)Br)c1ccccc1 + Cl (hydrogen chloride),-0.927,-0.873